Molecules relaxed and distorted, computed positions (bohr). Atoms in the order of the SMILES, hydrogens last

O=S(=O)(O)OCc1ccc(C(F)(F)F)cc1:

0.0265 hartree higher:
atom  x (bohr)  y (bohr)  z (bohr)
O1    5.253     2.721     6.278
S2    3.159     2.582     4.653
O3    1.327     4.534     4.441
O4    4.261     2.038     1.945
O5    1.763     0.046     5.331
C6    -0.823    -0.257    4.455
C7    -0.959    -0.544    1.638
C8    -1.878    1.419     0.140
C9    -1.917    1.184     -2.477
C10   -1.023    -1.018    -3.595
C11   -1.130    -1.311    -6.414
F12   0.738     -2.776    -7.276
F13   -0.984    0.645     -7.456
F14   -3.305    -2.380    -7.146
C15   -0.106    -2.991    -2.116
C16   -0.075    -2.749    0.492
H17   2.949     2.317     0.703
H18   -1.925    1.348     5.103
H19   -1.436    -1.965    5.412
H20   -2.539    3.138     1.026
H21   -2.623    2.705     -3.640
H22   0.594     -4.690    -3.005
H23   0.660     -4.263    1.651

Relaxed:
atom  x (bohr)  y (bohr)  z (bohr)
O1    5.253     2.721     6.278
S2    3.159     2.582     4.653
O3    1.327     4.534     4.441
O4    4.261     2.038     1.945
O5    1.763     0.046     5.331
C6    -0.823    -0.257    4.455
C7    -0.959    -0.544    1.638
C8    -1.878    1.419     0.140
C9    -1.917    1.184     -2.477
C10   -1.023    -1.018    -3.595
C11   -1.130    -1.311    -6.414
F12   0.738     -2.776    -7.276
F13   -0.963    0.913     -7.598
F14   -3.305    -2.380    -7.146
C15   -0.106    -2.991    -2.116
C16   -0.075    -2.749    0.492
H17   2.949     2.317     0.703
H18   -1.925    1.348     5.103
H19   -1.436    -1.965    5.412
H20   -2.539    3.138     1.026
H21   -2.623    2.705     -3.640
H22   0.594     -4.690    -3.005
H23   0.660     -4.263    1.651

C#CCC/C(CCl)=N/C:

Relaxed:
atom  x (bohr)  y (bohr)  z (bohr)
C1    -2.859    -1.310    7.401
C2    -1.738    -1.478    5.423
C3    -0.419    -1.628    3.003
C4    -1.146    0.558     1.276
C5    0.137     0.478     -1.255
C6    -0.339    2.751     -2.914
Cl7   1.995     5.123     -2.296
N8    1.516     -1.395    -1.853
C9    2.794     -1.402    -4.290
H10   -3.837    -1.181    9.146
H11   -0.847    -3.415    2.077
H12   1.616     -1.615    3.309
H13   -3.192    0.576     0.985
H14   -0.690    2.360     2.178
H15   -0.228    2.304     -4.910
H16   -2.160    3.601     -2.495
H17   3.585     0.435     -4.795
H18   1.488     -1.994    -5.772
H19   4.321     -2.772    -4.219

0.2655 hartree higher:
atom  x (bohr)  y (bohr)  z (bohr)
C1    -3.040    -1.619    7.290
C2    -1.613    -1.605    5.666
C3    -0.295    -1.544    3.114
C4    -1.031    0.918     1.425
C5    0.039     0.298     -1.613
C6    -0.268    2.793     -2.907
Cl7   2.121     4.972     -2.317
N8    1.484     -1.235    -1.725
C9    3.061     -1.371    -4.110
H10   -3.799    -1.384    8.869
H11   -1.410    -3.284    2.065
H12   1.576     -1.473    3.124
H13   -3.116    0.770     0.860
H14   -0.953    2.542     2.126
H15   -0.220    2.449     -5.147
H16   -2.363    3.660     -2.119
H17   3.525     0.599     -4.697
H18   1.490     -2.215    -5.814
H19   4.167     -2.548    -4.394

FCc1cc(C2CCC2)on1:

0.2536 hartree higher:
atom  x (bohr)  y (bohr)  z (bohr)
F1    3.611     6.924     1.417
C2    1.034     6.915     1.789
C3    -0.060    4.447     1.117
C4    0.750     1.960     1.268
C5    -1.044    0.519     0.188
C6    -1.535    -2.294    -0.309
C7    -0.704    -2.949    -2.836
C8    0.306     -5.662    -1.522
C9    0.683     -4.073    1.062
O10   -2.684    2.660     -0.919
N11   -1.873    4.361     -0.532
H12   0.064     8.659     0.774
H13   0.559     6.937     3.827
H14   2.147     1.338     2.461
H15   -3.303    -2.871    0.307
H16   1.038     -2.149    -3.680
H17   -2.300    -3.557    -4.168
H18   1.967     -6.324    -2.319
H19   -1.165    -7.059    -1.085
H20   2.707     -3.010    0.968
H21   0.068     -4.988    2.759

Relaxed:
atom  x (bohr)  y (bohr)  z (bohr)
F1    3.571     6.967     1.355
C2    0.996     6.937     1.844
C3    -0.123    4.536     0.906
C4    0.666     2.014     1.382
C5    -1.059    0.594     0.124
C6    -1.376    -2.151    -0.272
C7    -0.701    -3.275    -2.897
C8    0.358     -5.607    -1.499
C9    0.584     -3.961    0.900
O10   -2.760    2.114     -1.012
N11   -2.138    4.621     -0.521
H12   0.121     8.537     0.896
H13   0.758     7.115     3.882
H14   2.264     1.383     2.461
H15   -3.290    -2.712    0.250
H16   0.801     -2.181    -3.778
H17   -2.234    -3.539    -4.236
H18   2.073     -6.465    -2.235
H19   -1.082    -7.059    -1.273
H20   2.434     -3.062    1.000
H21   0.138     -4.805    2.719

NC(=O)[C@@H]1CC[C@@H](c2ccc([N+](=O)[O-])cc2)C1=O:

Relaxed:
atom  x (bohr)  y (bohr)  z (bohr)
N1    1.954     8.135     -0.335
C2    3.135     6.558     -1.969
O3    4.129     7.239     -3.922
C4    3.243     3.806     -1.121
C5    4.187     1.971     -3.128
C6    3.039     -0.562    -2.334
C7    0.358     0.135     -1.515
C8    -1.134    -1.731    0.018
C9    -0.134    -4.076    0.688
C10   -1.532    -5.783    2.112
C11   -3.944    -5.108    2.856
N12   -5.431    -6.896    4.370
O13   -4.453    -8.920    4.898
O14   -7.553    -6.250    5.010
C15   -5.008    -2.801    2.214
C16   -3.590    -1.124    0.785
C17   0.721     2.712     -0.248
O18   -0.730    3.719     1.196
H19   1.684     9.923     -0.912
H20   0.779     7.391     0.964
H21   4.464     3.746     0.551
H22   6.236     1.926     -3.254
H23   3.471     2.557     -4.969
H24   3.071     -1.967    -3.835
H25   4.084     -1.324    -0.725
H26   -0.723    0.590     -3.229
H27   1.746     -4.598    0.092
H28   -0.784    -7.605    2.637
H29   -6.898    -2.352    2.827
H30   -4.386    0.684     0.278

0.2020 hartree higher:
atom  x (bohr)  y (bohr)  z (bohr)
N1    2.140     8.151     -0.310
C2    3.461     6.498     -1.995
O3    4.124     7.372     -3.908
C4    3.255     3.667     -0.861
C5    4.244     1.928     -3.240
C6    3.127     -0.496    -2.428
C7    0.393     0.029     -1.479
C8    -1.174    -1.720    0.414
C9    -0.351    -4.279    0.534
C10   -1.542    -5.769    2.128
C11   -3.866    -5.108    2.718
N12   -5.322    -6.870    4.364
O13   -4.288    -8.938    4.997
O14   -7.836    -6.158    5.085
C15   -4.922    -2.680    2.007
C16   -3.747    -1.059    0.719
C17   0.826     2.855     -0.358
O18   -0.603    3.727     1.363
H19   1.957     9.919     -1.107
H20   0.823     7.480     0.783
H21   4.578     3.568     0.730
H22   6.106     1.863     -3.391
H23   3.533     2.616     -5.044
H24   2.906     -1.996    -3.883
H25   4.079     -1.314    -0.722
H26   -0.789    0.784     -3.278
H27   1.745     -4.737    0.027
H28   -0.745    -7.423    2.404
H29   -6.880    -2.533    2.733
H30   -4.427    0.678     0.530

C=C(C)C(=O)CCC(=O)CC#N:

0.0635 hartree higher:
atom  x (bohr)  y (bohr)  z (bohr)
C1    5.589     -1.430    1.628
C2    3.336     -1.897    2.315
C3    2.559     -3.468    4.481
C4    1.229     -0.532    1.084
O5    -0.968    -0.820    1.885
C6    1.501     1.340     -1.111
C7    -0.889    2.413     -1.849
C8    -2.715    0.422     -3.038
O9    -1.955    -1.245    -4.267
C10   -5.470    0.919     -2.306
C11   -6.345    3.396     -2.634
N12   -7.036    5.586     -2.918
H13   7.117     -2.514    2.385
H14   5.942     -0.215    -0.021
H15   1.149     -5.111    3.708
H16   4.276     -4.575    5.129
H17   1.558     -2.695    5.929
H18   3.041     2.762     -0.404
H19   2.414     0.241     -2.543
H20   -0.575    3.857     -3.540
H21   -1.791    3.568     -0.311
H22   -5.752    0.418     -0.468
H23   -6.643    -0.417    -3.598

Relaxed:
atom  x (bohr)  y (bohr)  z (bohr)
C1    5.612     -1.512    1.528
C2    3.240     -1.835    2.341
C3    2.553     -3.551    4.483
C4    1.100     -0.492    1.112
O5    -1.055    -0.859    1.841
C6    1.588     1.322     -1.051
C7    -0.870    2.512     -1.921
C8    -2.647    0.524     -2.945
O9    -1.917    -1.254    -4.171
C10   -5.451    0.801     -2.336
C11   -6.349    3.391     -2.652
N12   -6.992    5.461     -2.923
H13   7.165     -2.501    2.411
H14   6.066     -0.274    -0.029
H15   1.232     -4.998    3.852
H16   4.229     -4.457    5.251
H17   1.607     -2.500    5.978
H18   2.929     2.767     -0.451
H19   2.462     0.281     -2.601
H20   -0.517    3.862     -3.442
H21   -1.776    3.544     -0.390
H22   -5.683    0.251     -0.361
H23   -6.526    -0.483    -3.525

CC[C@@](O)(OC)C1CC1:

0.0173 hartree higher:
atom  x (bohr)  y (bohr)  z (bohr)
C1    -0.182    -4.053    -0.761
C2    -0.935    -1.737    -2.195
C3    -0.368    0.725     -0.942
O4    -1.467    2.609     -2.466
O5    -1.633    0.846     1.423
C6    -4.260    0.453     1.509
C7    2.301     1.212     -0.464
C8    3.097     3.225     1.288
C9    3.639     0.447     1.871
H10   -1.123    -4.149    1.039
H11   1.836     -4.175    -0.263
H12   -0.605    -5.816    -1.780
H13   0.126     -1.658    -4.076
H14   -2.932    -1.874    -2.748
H15   -0.819    4.182     -1.921
H16   -5.088    1.622     0.082
H17   -4.747    -1.537    1.153
H18   -4.802    1.011     3.377
H19   3.459     1.061     -2.270
H20   4.806     4.466     0.749
H21   1.679     4.110     2.398
H22   5.633     -0.230    1.740
H23   2.545     -0.380    3.301

Relaxed:
atom  x (bohr)  y (bohr)  z (bohr)
C1    -0.175    -4.103    -0.761
C2    -0.947    -1.787    -2.275
C3    -0.446    0.700     -0.915
O4    -1.462    2.592     -2.504
O5    -1.576    0.801     1.500
C6    -4.227    0.442     1.522
C7    2.339     1.180     -0.524
C8    3.183     3.205     1.286
C9    3.667     0.466     1.872
H10   -1.159    -4.175    1.046
H11   1.845     -4.096    -0.368
H12   -0.614    -5.822    -1.802
H13   0.077     -1.713    -4.061
H14   -2.948    -1.862    -2.762
H15   -0.840    4.183     -1.884
H16   -5.151    1.633     0.120
H17   -4.728    -1.530    1.180
H18   -4.866    0.971     3.400
H19   3.409     1.011     -2.258
H20   4.763     4.371     0.737
H21   1.738     4.126     2.391
H22   5.578     -0.227    1.719
H23   2.530     -0.370    3.340